Computed conformers (isolated molecules, atoms numbered as in the SMILES, hydrogens last, from a machine-learned potential, ±0.4 kJ/mol)

CO[C@@H]1[C@H](C)Oc2c(NN)cc(C(=O)CC=O)cc2[C@H]1NN:

conformer: shape, ΔE (kJ/mol)
1: C1-O2-C3-C4 -155°; C7-C8-N9-N10 -160°; C8-N9-N10-H32 -148°; C11-C12-C13-O14 178°; C12-C13-C15-C16 179°, 0.00
2: C1-O2-C3-C4 -70°; C7-C8-N9-N10 160°; C8-N9-N10-H32 82°; C11-C12-C13-O14 0°; C12-C13-C15-C16 -177°, 3.36
3: C1-O2-C3-C4 -76°; C7-C8-N9-N10 -157°; C8-N9-N10-H32 -145°; C11-C12-C13-O14 170°; C12-C13-C15-C16 86°, 4.19
4: C1-O2-C3-C4 -124°; C7-C8-N9-N10 159°; C8-N9-N10-H32 147°; C11-C12-C13-O14 178°; C12-C13-C15-C16 178°, 6.66
5: C1-O2-C3-C4 -160°; C7-C8-N9-N10 159°; C8-N9-N10-H32 148°; C11-C12-C13-O14 2°; C12-C13-C15-C16 178°, 12.05

CO[C@H]1[C@H](C)Oc2c(NN)cc(C(=O)CC=O)cc2[C@@H]1NN:

1: C1-O2-C3-C4 107°; C7-C8-N9-N10 161°; C8-N9-N10-H32 -94°; C11-C12-C13-O14 1°; C12-C13-C15-C16 -177°, 0.00
2: C1-O2-C3-C4 109°; C7-C8-N9-N10 158°; C8-N9-N10-H32 83°; C11-C12-C13-O14 179°; C12-C13-C15-C16 180°; hydrogen bond N22-H···O2 2.14 Å, 4.46
3: C1-O2-C3-C4 -60°; C7-C8-N9-N10 -158°; C8-N9-N10-H32 34°; C11-C12-C13-O14 -174°; C12-C13-C15-C16 -77°; hydrogen bond N22-H···O2 2.14 Å, 7.75
4: C1-O2-C3-C4 65°; C7-C8-N9-N10 159°; C8-N9-N10-H32 82°; C11-C12-C13-O14 5°; C12-C13-C15-C16 -80°, 7.99
5: C1-O2-C3-C4 109°; C7-C8-N9-N10 -159°; C8-N9-N10-H32 35°; C11-C12-C13-O14 -173°; C12-C13-C15-C16 -77°; hydrogen bond N22-H···O2 2.18 Å, 9.31

CNc1cc(S(C)(=O)=O)nc(OC(F)F)c1Sc1cnsn1:

1: C1-N2-C3-C4 -3°; C4-C5-S6-C7 128°; N10-C11-O12-C13 -2°; C11-O12-C13-F14 -163°; C11-C16-S17-C18 76°, 0.00
2: C1-N2-C3-C4 2°; C4-C5-S6-C7 127°; N10-C11-O12-C13 -1°; C11-O12-C13-F14 -164°; C11-C16-S17-C18 106°, 1.06
3: C1-N2-C3-C4 1°; C4-C5-S6-C7 126°; N10-C11-O12-C13 -1°; C11-O12-C13-F14 -165°; C11-C16-S17-C18 78°, 1.28
4: C1-N2-C3-C4 7°; C4-C5-S6-C7 128°; N10-C11-O12-C13 -7°; C11-O12-C13-F14 -81°; C11-C16-S17-C18 110°, 6.93